Computed heats of reaction (gas phase, 298.15 K, ±0.6 kcal/mol)

reaction                                     reaction enthalpy (kcal/mol)
C=CC=CC=CCO + ClCl -> C=CC=CC=CC(O)Cl + Cl   -33.1
C=CC=CC=CCO + O -> CC(O)C=CC=CCO             -7.5
C=CC=CC=CCO + C -> C=CC + C=CC=CCO           9.4
C=CC=CC=CCO + Br -> C=CC(Br)CC=CCO           -8.1
C=CC=CC=CCO + C=CC=C -> C=CC1CC=CCC1C=CCO    -30.0
C=CC=CC=CCO + C=CC=C -> OCC=CC=CC1CC=CCC1    -35.2
C=CC=CC=CCO + Cl -> C=CCC(Cl)C=CCO           -5.8
C=CC=CC=CCO + BrBr -> C=CC(Br)C(Br)C=CCO     -19.6
C=CC=CC=CCOC + BrBr -> C=CC=CC(Br)C(Br)COC   -23.6
C=CC=CC=CCOC + C=CC=C -> C=CC=CC1CC=CCC1COC  -35.9
C=CC=CC=CCOC + C=C -> COCC=CC1C=CCCC1        -34.3
C=CC=CC=CCOC + ClCl -> C=CC=CC=CCOCCl + Cl   -33.1
C=CC=CC=CCOC + [H][H] -> CCC=CC=CCOC         -25.6
C=CC=CC=CCOC + C -> C=CC + C=CC=CCOC         9.4
C=CC=CC=CCOC + Br -> C=CCC(Br)C=CCOC         -8.2
C=CC=CC=CCOC + Cl -> C=CC=CC(Cl)CCOC         -10.6